Bond dissociation enthalpies (computed, gas phase, 298.15 K, ±3 kJ/mol):

**C#CCC=Cc1cccc(C)c1**

{"bond": "C-H", "radicals_formed": "[C]#CCC=Cc1cccc(C)c1 + [H]", "bond_dissociation_enthalpy_kj_per_mol": 558}
{"bond": "C-C", "radicals_formed": "[CH]=CCC#C + Cc1c[c]ccc1", "bond_dissociation_enthalpy_kj_per_mol": 490}
{"bond": "C-H", "radicals_formed": "C#CCC=Cc1cc[c]c(C)c1 + [H]", "bond_dissociation_enthalpy_kj_per_mol": 472}
{"bond": "C-H", "radicals_formed": "C#CCC=Cc1c[c]cc(C)c1 + [H]", "bond_dissociation_enthalpy_kj_per_mol": 470}
{"bond": "C-H", "radicals_formed": "C#CCC=Cc1[c]ccc(C)c1 + [H]", "bond_dissociation_enthalpy_kj_per_mol": 469}
{"bond": "C-H", "radicals_formed": "C#CCC=Cc1[c]c(C)ccc1 + [H]", "bond_dissociation_enthalpy_kj_per_mol": 468}
{"bond": "C-H", "radicals_formed": "C#CC[C]=Cc1cccc(C)c1 + [H]", "bond_dissociation_enthalpy_kj_per_mol": 457}
{"bond": "C-C", "radicals_formed": "[C]#C + [CH2]C=Cc1cccc(C)c1", "bond_dissociation_enthalpy_kj_per_mol": 442}
{"bond": "C-H", "radicals_formed": "C#CCC=[C]c1cccc(C)c1 + [H]", "bond_dissociation_enthalpy_kj_per_mol": 437}
{"bond": "C-C", "radicals_formed": "C#CCC=Cc1c[c]ccc1 + [CH3]", "bond_dissociation_enthalpy_kj_per_mol": 431}
{"bond": "C-H", "radicals_formed": "C#CCC=Cc1cccc([CH2])c1 + [H]", "bond_dissociation_enthalpy_kj_per_mol": 377}
{"bond": "C-C", "radicals_formed": "C#C[CH2] + [CH]=Cc1cccc(C)c1", "bond_dissociation_enthalpy_kj_per_mol": 375}
{"bond": "C-H", "radicals_formed": "C#C[CH]C=Cc1cccc(C)c1 + [H]", "bond_dissociation_enthalpy_kj_per_mol": 314}

**C#CCC=Cc1cccc(Cc2ccccc2)c1**

{"bond": "C-H", "radicals_formed": "[C]#CCC=Cc1cccc(Cc2ccccc2)c1 + [H]", "bond_dissociation_enthalpy_kj_per_mol": 558}
{"bond": "C-C", "radicals_formed": "[CH]=CCC#C + [c]1cccc(Cc2ccccc2)c1", "bond_dissociation_enthalpy_kj_per_mol": 492}
{"bond": "C-H", "radicals_formed": "C#CCC=Cc1[c]ccc(Cc2ccccc2)c1 + [H]", "bond_dissociation_enthalpy_kj_per_mol": 473}
{"bond": "C-H", "radicals_formed": "C#CCC=Cc1cc[c]c(Cc2ccccc2)c1 + [H]", "bond_dissociation_enthalpy_kj_per_mol": 472}
{"bond": "C-H", "radicals_formed": "C#CCC=Cc1cccc(Cc2cc[c]cc2)c1 + [H]", "bond_dissociation_enthalpy_kj_per_mol": 472}
{"bond": "C-H", "radicals_formed": "C#CCC=Cc1cccc(Cc2[c]cccc2)c1 + [H]", "bond_dissociation_enthalpy_kj_per_mol": 471}
{"bond": "C-H", "radicals_formed": "C#CCC=Cc1c[c]cc(Cc2ccccc2)c1 + [H]", "bond_dissociation_enthalpy_kj_per_mol": 471}
{"bond": "C-H", "radicals_formed": "C#CCC=Cc1cccc(Cc2c[c]ccc2)c1 + [H]", "bond_dissociation_enthalpy_kj_per_mol": 471}
{"bond": "C-H", "radicals_formed": "C#CCC=Cc1[c]c(Cc2ccccc2)ccc1 + [H]", "bond_dissociation_enthalpy_kj_per_mol": 467}
{"bond": "C-H", "radicals_formed": "C#CC[C]=Cc1cccc(Cc2ccccc2)c1 + [H]", "bond_dissociation_enthalpy_kj_per_mol": 458}
{"bond": "C-C", "radicals_formed": "[C]#C + [CH2]C=Cc1cccc(Cc2ccccc2)c1", "bond_dissociation_enthalpy_kj_per_mol": 442}
{"bond": "C-H", "radicals_formed": "C#CCC=[C]c1cccc(Cc2ccccc2)c1 + [H]", "bond_dissociation_enthalpy_kj_per_mol": 438}
{"bond": "C-C", "radicals_formed": "C#CCC=Cc1cccc([CH2])c1 + [c]1ccccc1", "bond_dissociation_enthalpy_kj_per_mol": 382}
{"bond": "C-C", "radicals_formed": "C#CCC=Cc1c[c]ccc1 + [CH2]c1ccccc1", "bond_dissociation_enthalpy_kj_per_mol": 380}
{"bond": "C-C", "radicals_formed": "C#C[CH2] + [CH]=Cc1cccc(Cc2ccccc2)c1", "bond_dissociation_enthalpy_kj_per_mol": 376}
{"bond": "C-H", "radicals_formed": "C#CCC=Cc1cccc([CH]c2ccccc2)c1 + [H]", "bond_dissociation_enthalpy_kj_per_mol": 348}
{"bond": "C-H", "radicals_formed": "C#C[CH]C=Cc1cccc(Cc2ccccc2)c1 + [H]", "bond_dissociation_enthalpy_kj_per_mol": 314}

**C#CCC=Cc1cccc(NC(C)=O)c1**

{"bond": "C-H", "radicals_formed": "[C]#CCC=Cc1cccc(NC(C)=O)c1 + [H]", "bond_dissociation_enthalpy_kj_per_mol": 558}
{"bond": "C-C", "radicals_formed": "[CH]=CCC#C + CC(=O)Nc1c[c]ccc1", "bond_dissociation_enthalpy_kj_per_mol": 493}
{"bond": "C-H", "radicals_formed": "C#CCC=Cc1cc[c]c(NC(C)=O)c1 + [H]", "bond_dissociation_enthalpy_kj_per_mol": 474}
{"bond": "C-H", "radicals_formed": "C#CCC=Cc1[c]ccc(NC(C)=O)c1 + [H]", "bond_dissociation_enthalpy_kj_per_mol": 473}
{"bond": "C-H", "radicals_formed": "C#CCC=Cc1c[c]cc(NC(C)=O)c1 + [H]", "bond_dissociation_enthalpy_kj_per_mol": 472}
{"bond": "C-H", "radicals_formed": "C#CCC=Cc1[c]c(NC(C)=O)ccc1 + [H]", "bond_dissociation_enthalpy_kj_per_mol": 469}
{"bond": "C-N", "radicals_formed": "C#CCC=Cc1c[c]ccc1 + CC([NH])=O", "bond_dissociation_enthalpy_kj_per_mol": 460}
{"bond": "C-H", "radicals_formed": "C#CC[C]=Cc1cccc(NC(C)=O)c1 + [H]", "bond_dissociation_enthalpy_kj_per_mol": 460}
{"bond": "C-C", "radicals_formed": "[C]#C + [CH2]C=Cc1cccc(NC(C)=O)c1", "bond_dissociation_enthalpy_kj_per_mol": 443}
{"bond": "C-H", "radicals_formed": "C#CCC=[C]c1cccc(NC(C)=O)c1 + [H]", "bond_dissociation_enthalpy_kj_per_mol": 441}
{"bond": "C-H", "radicals_formed": "C#CCC=Cc1cccc(NC([CH2])=O)c1 + [H]", "bond_dissociation_enthalpy_kj_per_mol": 409}
{"bond": "N-H", "radicals_formed": "C#CCC=Cc1cccc([N]C(C)=O)c1 + [H]", "bond_dissociation_enthalpy_kj_per_mol": 404}
{"bond": "C-C", "radicals_formed": "C#C[CH2] + [CH]=Cc1cccc(NC(C)=O)c1", "bond_dissociation_enthalpy_kj_per_mol": 377}
{"bond": "C-C", "radicals_formed": "C#CCC=Cc1cccc(N[C]=O)c1 + [CH3]", "bond_dissociation_enthalpy_kj_per_mol": 367}
{"bond": "C-N", "radicals_formed": "C#CCC=Cc1cccc([NH])c1 + C[C]=O", "bond_dissociation_enthalpy_kj_per_mol": 349}
{"bond": "C-H", "radicals_formed": "C#C[CH]C=Cc1cccc(NC(C)=O)c1 + [H]", "bond_dissociation_enthalpy_kj_per_mol": 315}

**C#CCC=Cc1cccc(S(C)(=O)=O)c1**

{"bond": "C-H", "radicals_formed": "[C]#CCC=Cc1cccc(S(C)(=O)=O)c1 + [H]", "bond_dissociation_enthalpy_kj_per_mol": 558}
{"bond": "C-C", "radicals_formed": "[CH]=CCC#C + CS(=O)(=O)c1c[c]ccc1", "bond_dissociation_enthalpy_kj_per_mol": 495}
{"bond": "C-H", "radicals_formed": "C#CCC=Cc1cc[c]c(S(C)(=O)=O)c1 + [H]", "bond_dissociation_enthalpy_kj_per_mol": 480}
{"bond": "C-H", "radicals_formed": "C#CCC=Cc1[c]c(S(C)(=O)=O)ccc1 + [H]", "bond_dissociation_enthalpy_kj_per_mol": 476}
{"bond": "C-H", "radicals_formed": "C#CCC=Cc1c[c]cc(S(C)(=O)=O)c1 + [H]", "bond_dissociation_enthalpy_kj_per_mol": 473}
{"bond": "C-H", "radicals_formed": "C#CCC=Cc1[c]ccc(S(C)(=O)=O)c1 + [H]", "bond_dissociation_enthalpy_kj_per_mol": 471}
{"bond": "C-H", "radicals_formed": "C#CC[C]=Cc1cccc(S(C)(=O)=O)c1 + [H]", "bond_dissociation_enthalpy_kj_per_mol": 459}
{"bond": "C-C", "radicals_formed": "[C]#C + [CH2]C=Cc1cccc(S(C)(=O)=O)c1", "bond_dissociation_enthalpy_kj_per_mol": 443}
{"bond": "C-H", "radicals_formed": "C#CCC=[C]c1cccc(S(C)(=O)=O)c1 + [H]", "bond_dissociation_enthalpy_kj_per_mol": 441}
{"bond": "C-H", "radicals_formed": "C#CCC=Cc1cccc(S([CH2])(=O)=O)c1 + [H]", "bond_dissociation_enthalpy_kj_per_mol": 436}
{"bond": "C-C", "radicals_formed": "C#C[CH2] + [CH]=Cc1cccc(S(C)(=O)=O)c1", "bond_dissociation_enthalpy_kj_per_mol": 377}
{"bond": "C-S", "radicals_formed": "C#CCC=Cc1c[c]ccc1 + C[S](=O)=O", "bond_dissociation_enthalpy_kj_per_mol": 349}
{"bond": "C-H", "radicals_formed": "C#C[CH]C=Cc1cccc(S(C)(=O)=O)c1 + [H]", "bond_dissociation_enthalpy_kj_per_mol": 316}
{"bond": "C-S", "radicals_formed": "C#CCC=Cc1cccc([S](=O)=O)c1 + [CH3]", "bond_dissociation_enthalpy_kj_per_mol": 300}

**C#Cc1cccc(C=CCBr)c1**

{"bond": "C-C", "radicals_formed": "[C]#C + BrCC=Cc1c[c]ccc1", "bond_dissociation_enthalpy_kj_per_mol": 584}
{"bond": "C-H", "radicals_formed": "[C]#Cc1cccc(C=CCBr)c1 + [H]", "bond_dissociation_enthalpy_kj_per_mol": 548}
{"bond": "C-C", "radicals_formed": "C#Cc1c[c]ccc1 + [CH]=CCBr", "bond_dissociation_enthalpy_kj_per_mol": 492}
{"bond": "C-H", "radicals_formed": "C#Cc1[c]ccc(C=CCBr)c1 + [H]", "bond_dissociation_enthalpy_kj_per_mol": 479}
{"bond": "C-H", "radicals_formed": "C#Cc1[c]c(C=CCBr)ccc1 + [H]", "bond_dissociation_enthalpy_kj_per_mol": 475}
{"bond": "C-H", "radicals_formed": "C#Cc1c[c]cc(C=CCBr)c1 + [H]", "bond_dissociation_enthalpy_kj_per_mol": 473}
{"bond": "C-H", "radicals_formed": "C#Cc1cc[c]c(C=CCBr)c1 + [H]", "bond_dissociation_enthalpy_kj_per_mol": 471}
{"bond": "C-H", "radicals_formed": "C#Cc1cccc(C=[C]CBr)c1 + [H]", "bond_dissociation_enthalpy_kj_per_mol": 449}
{"bond": "C-H", "radicals_formed": "C#Cc1cccc([C]=CCBr)c1 + [H]", "bond_dissociation_enthalpy_kj_per_mol": 438}
{"bond": "C-C", "radicals_formed": "[CH]=Cc1cccc(C#C)c1 + [CH2]Br", "bond_dissociation_enthalpy_kj_per_mol": 423}
{"bond": "C-H", "radicals_formed": "C#Cc1cccc(C=C[CH]Br)c1 + [H]", "bond_dissociation_enthalpy_kj_per_mol": 341}
{"bond": "C-Br", "radicals_formed": "C#Cc1cccc(C=C[CH2])c1 + [Br]", "bond_dissociation_enthalpy_kj_per_mol": 218}

**C#Cc1cccc(C=CCC(=O)OC)c1**

{"bond": "C-C", "radicals_formed": "[C]#C + COC(=O)CC=Cc1c[c]ccc1", "bond_dissociation_enthalpy_kj_per_mol": 584}
{"bond": "C-H", "radicals_formed": "[C]#Cc1cccc(C=CCC(=O)OC)c1 + [H]", "bond_dissociation_enthalpy_kj_per_mol": 547}
{"bond": "C-C", "radicals_formed": "C#Cc1c[c]ccc1 + [CH]=CCC(=O)OC", "bond_dissociation_enthalpy_kj_per_mol": 490}
{"bond": "C-H", "radicals_formed": "C#Cc1[c]ccc(C=CCC(=O)OC)c1 + [H]", "bond_dissociation_enthalpy_kj_per_mol": 478}
{"bond": "C-H", "radicals_formed": "C#Cc1[c]c(C=CCC(=O)OC)ccc1 + [H]", "bond_dissociation_enthalpy_kj_per_mol": 476}
{"bond": "C-H", "radicals_formed": "C#Cc1c[c]cc(C=CCC(=O)OC)c1 + [H]", "bond_dissociation_enthalpy_kj_per_mol": 472}
{"bond": "C-H", "radicals_formed": "C#Cc1cc[c]c(C=CCC(=O)OC)c1 + [H]", "bond_dissociation_enthalpy_kj_per_mol": 471}
{"bond": "C-H", "radicals_formed": "C#Cc1cccc(C=[C]CC(=O)OC)c1 + [H]", "bond_dissociation_enthalpy_kj_per_mol": 460}
{"bond": "C-H", "radicals_formed": "C#Cc1cccc([C]=CCC(=O)OC)c1 + [H]", "bond_dissociation_enthalpy_kj_per_mol": 438}
{"bond": "C-O", "radicals_formed": "C#Cc1cccc(C=CC[C]=O)c1 + C[O]", "bond_dissociation_enthalpy_kj_per_mol": 419}
{"bond": "C-H", "radicals_formed": "C#Cc1cccc(C=CCC(=O)O[CH2])c1 + [H]", "bond_dissociation_enthalpy_kj_per_mol": 416}
{"bond": "C-C", "radicals_formed": "[CH]=Cc1cccc(C#C)c1 + [CH2]C(=O)OC", "bond_dissociation_enthalpy_kj_per_mol": 406}
{"bond": "C-O", "radicals_formed": "C#Cc1cccc(C=CCC([O])=O)c1 + [CH3]", "bond_dissociation_enthalpy_kj_per_mol": 368}
{"bond": "C-H", "radicals_formed": "C#Cc1cccc(C=C[CH]C(=O)OC)c1 + [H]", "bond_dissociation_enthalpy_kj_per_mol": 323}
{"bond": "C-C", "radicals_formed": "C#Cc1cccc(C=C[CH2])c1 + CO[C]=O", "bond_dissociation_enthalpy_kj_per_mol": 311}

**C#Cc1cccc(C=CCC(C)(C)C)c1**

{"bond": "C-C", "radicals_formed": "[C]#C + CC(C)(C)CC=Cc1c[c]ccc1", "bond_dissociation_enthalpy_kj_per_mol": 584}
{"bond": "C-H", "radicals_formed": "[C]#Cc1cccc(C=CCC(C)(C)C)c1 + [H]", "bond_dissociation_enthalpy_kj_per_mol": 546}
{"bond": "C-C", "radicals_formed": "C#Cc1c[c]ccc1 + [CH]=CCC(C)(C)C", "bond_dissociation_enthalpy_kj_per_mol": 490}
{"bond": "C-H", "radicals_formed": "C#Cc1[c]ccc(C=CCC(C)(C)C)c1 + [H]", "bond_dissociation_enthalpy_kj_per_mol": 478}
{"bond": "C-H", "radicals_formed": "C#Cc1[c]c(C=CCC(C)(C)C)ccc1 + [H]", "bond_dissociation_enthalpy_kj_per_mol": 474}
{"bond": "C-H", "radicals_formed": "C#Cc1c[c]cc(C=CCC(C)(C)C)c1 + [H]", "bond_dissociation_enthalpy_kj_per_mol": 472}
{"bond": "C-H", "radicals_formed": "C#Cc1cc[c]c(C=CCC(C)(C)C)c1 + [H]", "bond_dissociation_enthalpy_kj_per_mol": 470}
{"bond": "C-H", "radicals_formed": "C#Cc1cccc(C=[C]CC(C)(C)C)c1 + [H]", "bond_dissociation_enthalpy_kj_per_mol": 448}
{"bond": "C-H", "radicals_formed": "C#Cc1cccc([C]=CCC(C)(C)C)c1 + [H]", "bond_dissociation_enthalpy_kj_per_mol": 436}
{"bond": "C-H", "radicals_formed": "C#Cc1cccc(C=CCC([CH2])(C)C)c1 + [H]", "bond_dissociation_enthalpy_kj_per_mol": 427}
{"bond": "C-C", "radicals_formed": "[CH]=Cc1cccc(C#C)c1 + [CH2]C(C)(C)C", "bond_dissociation_enthalpy_kj_per_mol": 426}
{"bond": "C-C", "radicals_formed": "C#Cc1cccc(C=CC[C](C)C)c1 + [CH3]", "bond_dissociation_enthalpy_kj_per_mol": 367}
{"bond": "C-H", "radicals_formed": "C#Cc1cccc(C=C[CH]C(C)(C)C)c1 + [H]", "bond_dissociation_enthalpy_kj_per_mol": 339}
{"bond": "C-C", "radicals_formed": "C#Cc1cccc(C=C[CH2])c1 + C[C](C)C", "bond_dissociation_enthalpy_kj_per_mol": 285}

**C#Cc1cccc(C=CCC(C)C)c1**

{"bond": "C-C", "radicals_formed": "[C]#C + CC(C)CC=Cc1c[c]ccc1", "bond_dissociation_enthalpy_kj_per_mol": 584}
{"bond": "C-H", "radicals_formed": "[C]#Cc1cccc(C=CCC(C)C)c1 + [H]", "bond_dissociation_enthalpy_kj_per_mol": 546}
{"bond": "C-C", "radicals_formed": "C#Cc1c[c]ccc1 + [CH]=CCC(C)C", "bond_dissociation_enthalpy_kj_per_mol": 490}
{"bond": "C-H", "radicals_formed": "C#Cc1[c]ccc(C=CCC(C)C)c1 + [H]", "bond_dissociation_enthalpy_kj_per_mol": 478}
{"bond": "C-H", "radicals_formed": "C#Cc1[c]c(C=CCC(C)C)ccc1 + [H]", "bond_dissociation_enthalpy_kj_per_mol": 474}
{"bond": "C-H", "radicals_formed": "C#Cc1cc[c]c(C=CCC(C)C)c1 + [H]", "bond_dissociation_enthalpy_kj_per_mol": 473}
{"bond": "C-H", "radicals_formed": "C#Cc1c[c]cc(C=CCC(C)C)c1 + [H]", "bond_dissociation_enthalpy_kj_per_mol": 472}
{"bond": "C-H", "radicals_formed": "C#Cc1cccc(C=[C]CC(C)C)c1 + [H]", "bond_dissociation_enthalpy_kj_per_mol": 451}
{"bond": "C-H", "radicals_formed": "C#Cc1cccc([C]=CCC(C)C)c1 + [H]", "bond_dissociation_enthalpy_kj_per_mol": 436}
{"bond": "C-H", "radicals_formed": "C#Cc1cccc(C=CCC([CH2])C)c1 + [H]", "bond_dissociation_enthalpy_kj_per_mol": 425}
{"bond": "C-C", "radicals_formed": "[CH]=Cc1cccc(C#C)c1 + [CH2]C(C)C", "bond_dissociation_enthalpy_kj_per_mol": 425}
{"bond": "C-H", "radicals_formed": "C#Cc1cccc(C=CC[C](C)C)c1 + [H]", "bond_dissociation_enthalpy_kj_per_mol": 407}
{"bond": "C-C", "radicals_formed": "C#Cc1cccc(C=CC[CH]C)c1 + [CH3]", "bond_dissociation_enthalpy_kj_per_mol": 372}
{"bond": "C-H", "radicals_formed": "C#Cc1cccc(C=C[CH]C(C)C)c1 + [H]", "bond_dissociation_enthalpy_kj_per_mol": 342}
{"bond": "C-C", "radicals_formed": "C#Cc1cccc(C=C[CH2])c1 + C[CH]C", "bond_dissociation_enthalpy_kj_per_mol": 290}